# Tautomers (computed, gas phase, 298.15 K, ±1.2 to 4 kJ/mol)

tautomer A: tautomer B, ΔH (A to B) (kJ/mol), ΔG (A to B) (kJ/mol)
CN(C)C1CCCC(C(=O)O)O1: CN(C)C1CCCC(=C(O)O)O1, 99, 95
CC(=O)Nc1ccccc1C#N: CC(O)=Nc1ccccc1C#N, 43, 46
CC(=O)Nc1ccccc1C#N: C=C(O)Nc1ccccc1C#N, 103, 105
NNc1cccc2cc(SC3CCC4SCCC4C3)nnc12: N=Nc1cccc2c1NNC(SC1CCC3SCCC3C1)=C2, 93, 94
NNc1cccc2cc(SC3CCC4SCCC4C3)nnc12: NN=c1cccc2cc(SC3CCC4SCCC4C3)[nH]nc1-2, 59, 58
NNc1ccncc1: NN=c1cc[nH]cc1, 39, 38
CC#CCC=N: CC#CC=CN, -17, -17
C#Cc1ccc(N)[nH]1: C#CC1=CCC(N)=N1, 27, 29